Calculated positions (bohr), a relaxed molecule. Atoms in the order of the SMILES, hydrogens last

COC(=O)CN(C=O)CO:

{"atoms": ["C", "O", "C", "O", "C", "N", "C", "O", "C", "O", "H", "H", "H", "H", "H", "H", "H", "H", "H"],
 "positions": [[-0.604, 5.65, -2.503], [0.605, 4.127, -0.609], [-0.192, 1.749, -0.504], [-1.801, 0.885, -1.874], [1.121, 0.33, 1.61], [0.92, -2.374, 1.398], [2.831, -3.65, 0.227], [4.741, -2.678, -0.58], [-1.437, -3.661, 1.909], [-2.932, -4.051, -0.235], [-2.617, 5.782, -2.123], [0.285, 7.489, -2.372], [-0.312, 4.825, -4.358], [3.109, 0.844, 1.61], [0.286, 0.963, 3.385], [2.462, -5.689, 0.116], [-2.426, -2.556, 3.349], [-1.025, -5.525, 2.673], [-3.011, -2.454, -1.121]]}

Bonds of each atom but hydrogen, with their lengths:
C1: O2 2.714, H11 2.053, H12 2.047, H13 2.051
O2: C1 2.714, C3 2.510
C3: O2 2.510, O4 2.283, C5 2.865
O4: C3 2.283
C5: C3 2.865, N6 2.720, H14 2.053, H15 2.061
N6: C5 2.720, C7 2.579, C9 2.734
C7: N6 2.579, O8 2.290, H16 2.075
O8: C7 2.290
C9: N6 2.734, O10 2.643, H17 2.067, H18 2.056
O10: C9 2.643, H19 1.828